Calculated conformers (isolated molecules, atoms numbered as in the SMILES, hydrogens last, ±0.1 kcal/mol):

O/N=C\c1ccno1

conformer	shape	relative energy (kcal/mol)
1	H9-O1-N2-C3 -180°; N2-C3-C4-C5 -1°	0.00
2	H9-O1-N2-C3 180°; N2-C3-C4-C5 -180°	3.62

CC[C@]12[C@H](F)CCN[C@H]1CCN2C(=O)c1[nH]ccc1C(=O)OC

conformer	shape	relative energy (kcal/mol)
1	C1-C2-C3-C4 176°; C11-N12-C13-O14 3°; N12-C13-C15-N16 -72°; C18-C19-C20-O21 167°; C19-C20-O22-C23 179°; C2 on C3 axial; N12 on C3 equatorial; F5 on C4 equatorial; C10 on C9 axial	0.00
2	C1-C2-C3-C4 175°; C11-N12-C13-O14 3°; N12-C13-C15-N16 -77°; C18-C19-C20-O21 -4°; C19-C20-O22-C23 178°; C2 on C3 axial; N12 on C3 equatorial; F5 on C4 equatorial; C10 on C9 axial	0.15
3	C1-C2-C3-C4 175°; C11-N12-C13-O14 3°; N12-C13-C15-N16 -68°; C18-C19-C20-O21 -10°; C19-C20-O22-C23 177°; C2 on C3 axial; N12 on C3 equatorial; F5 on C4 equatorial; C10 on C9 axial	0.16
4	C1-C2-C3-C4 178°; C11-N12-C13-O14 -5°; N12-C13-C15-N16 116°; C18-C19-C20-O21 -9°; C19-C20-O22-C23 178°; C2 on C3 axial; N12 on C3 equatorial; F5 on C4 equatorial; C10 on C9 axial	1.45
5	C1-C2-C3-C4 -82°; C11-N12-C13-O14 165°; N12-C13-C15-N16 129°; C18-C19-C20-O21 -12°; C19-C20-O22-C23 -179°	2.68